Reaction energies, computed (isolated molecules, 298.15 K, ±0.03 eV):

{"reaction": "CC(=O)C=CC(O)CC(C)=O + Br → CC(=O)CC(O)C(Br)CC(C)=O", "type": "addition of hydrogen bromide to the C=C bond", "reaction_enthalpy_ev": -0.706, "gibbs_energy_of_reaction_ev": -0.191, "log10_k": 3.2}